# Geometry and vibrations, calculated (isolated molecules, Å, at the energy minimum)

## O/N=C/[C@@H]1CCN[C@@H](C[C@H]2CCCON[C@@H]2NO)O1, C11H22N4O4

41
O/N=C/[C@@H]1CCN[C@@H](C[C@H]2CCCON[C@@H]2NO)O1
C -1.43 -2.17 -0.19
H -1.24 0.80 -0.70
N -2.42 -1.16 -0.62
H -1.18 3.35 0.74
C 1.70 3.26 1.27
H -0.11 1.51 1.88
H 0.68 -4.49 -0.46
H 1.52 -2.44 -2.55
C 0.27 3.09 -0.83
H 1.21 5.77 2.76
H -1.02 -0.73 1.90
H -2.15 -3.39 -1.67
H 0.95 -2.98 1.28
H -3.17 -1.65 -1.10
H 0.15 -0.93 -0.80
H 0.31 2.62 -1.82
C 0.87 -3.23 -2.16
O -0.45 -2.68 -2.27
C -0.08 -1.51 0.09
C -0.13 -0.55 1.30
H -1.89 3.06 -0.84
C -1.07 2.78 -0.18
H -2.70 0.25 0.59
O -3.09 -0.64 0.54
H 0.41 4.16 -0.95
H -1.81 -2.68 0.70
N 1.20 4.41 1.49
H 2.30 -3.92 -0.77
H 2.33 2.50 -0.59
C 1.25 -3.61 -0.75
H 1.97 -1.90 0.36
C -0.08 0.92 0.96
C 1.41 2.51 0.00
C 1.07 -2.51 0.30
H 0.73 -0.74 1.94
N -1.26 -3.20 -1.22
H 0.96 -4.10 -2.81
O 1.18 1.14 0.31
H 2.37 2.80 2.00
O 1.65 4.93 2.71
N -1.20 1.36 0.15

Vibrational wavenumbers, cm⁻¹: 37, 41, 54, 67, 87, 110, 142, 164, 194, 204, 226, 239, 256, 271, 300, 320, 338, 358, 368, 385, 393, 409, 443, 482, 504, 528, 541, 597, 613, 639, 682, 748, 760, 783, 824, 826, 834, 872, 884, 888, 900, 927, 941, 956, 963, 977, 983, 1004, 1016, 1037, 1050, 1053, 1058, 1098, 1113, 1119, 1132, 1134, 1146, 1158, 1178, 1191, 1232, 1246, 1263, 1271, 1278, 1285, 1295, 1322, 1336, 1346, 1351, 1366, 1380, 1382, 1385, 1393, 1400, 1402, 1404, 1410, 1415, 1430, 1438, 1476, 1482, 1485, 1491, 1502, 1506, 1518, 1529, 1562, 1702, 3000, 3003, 3018, 3020, 3046, 3049, 3056, 3057, 3059, 3060, 3071, 3081, 3108, 3111, 3115, 3119, 3123, 3446, 3484, 3495, 3532, 3841
Zero-point energy: 224.0 kcal/mol
Entropy at 298.15 K (vibrations below 60 cm^-1 counted as 60): 568.6 J/(mol K)
Rotational constants (GHz): 0.717, 0.197, 0.179

## O/N=C/[C@@H]1CCN[C@H](C[C@@H]2CCCON[C@@H]2NO)O1, C11H22N4O4

41
O/N=C/[C@@H]1CCN[C@H](C[C@@H]2CCCON[C@@H]2NO)O1
C 0.51 2.66 2.57
H -0.82 0.76 -3.13
H -1.23 0.53 -0.73
N 0.15 2.54 1.16
N -0.47 -1.87 -2.14
H -1.33 1.99 3.50
C -0.19 0.30 2.88
H 1.70 -3.21 0.32
H 0.01 -1.28 0.40
N 0.84 -1.58 -0.11
H 1.24 0.83 0.85
N -1.55 -0.47 4.70
H -1.26 -1.15 -4.46
H 0.04 -1.99 -5.33
O -0.62 0.30 1.52
H 1.71 0.63 -1.50
H 0.36 3.69 2.88
C -1.01 -0.73 3.58
O 0.82 -3.01 0.01
H -2.61 -1.26 6.01
C -0.26 1.02 -0.72
C -0.28 1.70 3.46
H 1.57 2.44 2.66
C 0.72 -1.24 -1.51
H 1.73 -0.56 -4.16
C 0.69 0.28 -1.68
H -0.65 -2.72 -1.61
H 1.60 -1.65 -2.02
H -1.12 -1.71 3.11
H 0.10 1.71 4.48
O -0.05 -2.42 -3.40
C -0.21 -1.46 -4.41
H 0.86 -0.03 2.90
H 0.62 0.33 -5.19
H -0.40 2.02 -1.12
C 0.27 0.68 -3.11
C 0.68 -0.24 -4.26
H 0.66 1.69 -3.29
C 0.21 1.17 0.72
O -2.24 -1.58 5.18
H -0.78 2.89 1.00

Vibrational wavenumbers, cm⁻¹: 24, 32, 60, 71, 100, 131, 138, 144, 169, 180, 210, 240, 253, 265, 284, 304, 326, 334, 349, 364, 390, 407, 425, 440, 466, 502, 510, 527, 572, 595, 606, 623, 720, 789, 808, 845, 851, 862, 877, 906, 915, 930, 940, 955, 973, 979, 985, 1003, 1014, 1033, 1040, 1064, 1084, 1111, 1116, 1124, 1140, 1147, 1170, 1182, 1195, 1216, 1227, 1240, 1257, 1264, 1275, 1281, 1307, 1325, 1327, 1338, 1340, 1355, 1375, 1379, 1382, 1385, 1392, 1405, 1407, 1412, 1415, 1429, 1450, 1477, 1478, 1483, 1485, 1497, 1497, 1506, 1509, 1564, 1708, 2946, 3012, 3016, 3026, 3028, 3031, 3032, 3040, 3048, 3055, 3073, 3077, 3089, 3098, 3102, 3111, 3125, 3469, 3501, 3504, 3838, 3843
Zero-point energy: 223.4 kcal/mol
Entropy at 298.15 K (vibrations below 60 cm^-1 counted as 60): 577.0 J/(mol K)
Rotational constants (GHz): 0.634, 0.192, 0.159

## O/N=C/[C@@H]1CCN[C@@H]2CCSC[C@@H]2C1, C10H18N2OS

32
O/N=C/[C@@H]1CCN[C@@H]2CCSC[C@@H]2C1
C 0.30 1.23 0.02
C -1.35 -1.65 0.14
H -2.92 2.23 -0.50
H -1.27 2.31 2.07
C -0.01 -2.08 -0.43
N 3.27 -2.35 0.47
C -0.09 2.22 -1.07
H 1.23 -1.16 1.10
N -1.66 -0.25 -0.12
C 2.45 -1.95 -0.41
H -0.69 1.71 -1.82
H 2.64 -2.12 -1.47
H -1.36 -1.86 1.22
S -1.00 3.66 -0.48
H 0.80 2.61 -1.57
H -0.55 0.10 1.61
C -1.82 1.75 1.32
C -2.35 2.73 0.28
H -0.06 -2.06 -1.52
C -0.92 0.66 0.75
H -2.13 -2.26 -0.32
C 1.19 0.16 -0.63
H -2.66 1.27 1.82
H 0.88 0.03 -1.67
O 4.37 -2.99 -0.15
C 1.20 -1.24 0.01
H -3.00 3.47 0.74
H 0.89 1.77 0.77
H 0.16 -3.12 -0.13
H 2.21 0.54 -0.66
H -2.65 -0.11 0.02
H 4.91 -3.24 0.61

Vibrational wavenumbers, cm⁻¹: 50, 63, 85, 138, 155, 166, 237, 253, 262, 273, 288, 324, 389, 394, 408, 413, 454, 476, 506, 572, 631, 638, 698, 762, 782, 801, 816, 871, 899, 926, 942, 959, 961, 967, 973, 996, 1062, 1076, 1094, 1104, 1120, 1123, 1149, 1173, 1178, 1205, 1239, 1248, 1254, 1275, 1281, 1297, 1314, 1324, 1332, 1342, 1365, 1372, 1389, 1397, 1405, 1409, 1420, 1444, 1460, 1474, 1478, 1479, 1497, 1502, 1506, 1705, 2941, 2966, 3016, 3019, 3025, 3029, 3042, 3046, 3052, 3068, 3075, 3079, 3080, 3098, 3102, 3110, 3525, 3847
Zero-point energy: 176.0 kcal/mol
Entropy at 298.15 K (vibrations below 60 cm^-1 counted as 60): 481.6 J/(mol K)
Rotational constants (GHz): 1.270, 0.300, 0.262

## O/N=C/[C@@H]1CCN[C@@H]2CCSC[C@H]2C1, C10H18N2OS

32
O/N=C/[C@@H]1CCN[C@@H]2CCSC[C@H]2C1
C -1.24 0.13 0.86
H 2.22 -2.36 1.17
H -0.06 2.13 -1.73
C -3.26 1.34 -0.15
H -3.20 2.15 0.58
O 2.93 -0.53 -3.29
C -0.29 0.57 -0.28
H -0.29 -0.20 -1.05
N 2.30 -0.03 -2.14
H 0.92 -2.24 0.01
S -2.39 1.83 -1.65
H -2.80 -0.74 -0.33
H 2.92 -0.17 0.88
N -0.95 -1.16 1.48
H -0.71 2.68 -0.18
H -4.30 1.22 -0.43
C -0.74 1.88 -0.92
C 0.41 -1.46 1.93
C 1.14 0.80 0.24
C -2.70 0.05 0.42
H -3.28 -0.26 1.29
H 2.62 0.07 -3.97
H -1.26 -1.90 0.86
H 1.62 1.57 -0.35
C 2.62 -0.73 -1.12
C 1.43 -1.70 0.81
H 1.08 1.18 1.26
H 0.74 -0.66 2.59
H 0.34 -2.36 2.54
C 2.06 -0.42 0.24
H 3.28 -1.58 -1.23
H -1.16 0.89 1.65

Vibrational wavenumbers, cm⁻¹: 47, 58, 99, 117, 154, 188, 229, 261, 273, 298, 324, 334, 346, 385, 392, 418, 437, 485, 505, 547, 572, 661, 701, 721, 768, 795, 829, 846, 887, 926, 934, 957, 971, 986, 1003, 1019, 1044, 1062, 1072, 1088, 1111, 1127, 1156, 1179, 1194, 1206, 1210, 1244, 1252, 1278, 1286, 1287, 1318, 1323, 1329, 1342, 1360, 1370, 1382, 1389, 1394, 1398, 1411, 1443, 1462, 1474, 1483, 1486, 1490, 1503, 1526, 1701, 2975, 3004, 3016, 3018, 3019, 3031, 3036, 3037, 3042, 3066, 3076, 3079, 3083, 3098, 3101, 3108, 3505, 3845
Zero-point energy: 175.8 kcal/mol
Entropy at 298.15 K (vibrations below 60 cm^-1 counted as 60): 480.7 J/(mol K)
Rotational constants (GHz): 0.800, 0.448, 0.317

## O/N=C\[C@@H]1CCNC[C@@H]1C(F)(F)F, C7H11F3N2O

24
O/N=C\[C@@H]1CCNC[C@@H]1C(F)(F)F
C -0.92 -1.04 1.11
H -2.11 0.33 -0.86
H 1.58 3.26 -2.13
C 1.33 -0.37 1.98
H 0.97 -1.70 0.42
F 0.82 0.69 2.63
H 1.70 0.29 -0.72
H -1.40 -0.12 1.48
H -2.16 -1.03 -1.99
C 0.53 -0.76 0.76
N 0.55 2.69 -0.69
F 2.59 -0.05 1.66
C -0.18 -0.30 -1.58
C 0.66 0.24 -0.40
F 1.39 -1.37 2.86
H -0.42 1.83 0.79
H 0.28 -1.22 -1.95
C 0.23 1.63 -0.05
H -0.17 0.43 -2.39
O 1.39 2.39 -1.78
C -1.60 -0.60 -1.16
N -1.58 -1.58 -0.07
H -0.97 -1.78 1.91
H -2.52 -1.86 0.17

Vibrational wavenumbers, cm⁻¹: 49, 57, 119, 147, 170, 184, 246, 274, 290, 319, 384, 399, 422, 462, 511, 531, 573, 582, 656, 695, 721, 801, 829, 863, 895, 914, 935, 958, 981, 1027, 1051, 1094, 1126, 1145, 1165, 1176, 1204, 1208, 1256, 1283, 1300, 1320, 1324, 1337, 1352, 1368, 1379, 1408, 1417, 1443, 1488, 1492, 1511, 1520, 1701, 2950, 2969, 3052, 3068, 3088, 3093, 3101, 3118, 3197, 3543, 3845
Zero-point energy: 120.2 kcal/mol
Entropy at 298.15 K (vibrations below 60 cm^-1 counted as 60): 449.2 J/(mol K)
Rotational constants (GHz): 0.973, 0.702, 0.482